Calculated isomers of C10H16O (gas phase, 298.15 K, ±0.009 eV)

isomer                     ΔH relative to the lowest isomer listed (eV)
C=CC[C@@H]1CCC=C[C@@H]1OC  0.009
C=CC[C@@H]1CCC=C[C@H]1OC   0.000